**Electron affinities of radicals (computed, isolated molecules, 298.15 K, machine-learned potential, ±2 kJ/mol)**

{"radical": "[CH2]C(=O)NCC(=O)C=CCS", "anion": "[CH2-]C(=O)NCC(=O)C=CCS", "electron_affinity_kj_per_mol": 188}
{"radical": "[CH2]C(=O)NCC(=O)C=CC[N+](=O)[O-]", "anion": "[CH2-]C(=O)NCC(=O)C=CC[N+](=O)[O-]", "electron_affinity_kj_per_mol": 202}
{"radical": "[CH2]C(=O)NCC(=O)C=CCO", "anion": "[CH2-]C(=O)NCC(=O)C=CCO", "electron_affinity_kj_per_mol": 204}
{"radical": "CC(=O)N[CH]C(=O)C=CCS", "anion": "CC(=O)N[CH-]C(=O)C=CCS", "electron_affinity_kj_per_mol": 217}
{"radical": "CC(=O)N[CH]C(=O)C=CCO", "anion": "CC(=O)N[CH-]C(=O)C=CCO", "electron_affinity_kj_per_mol": 234}
{"radical": "CC(=O)N[CH]C(=O)C=CC[N+](=O)[O-]", "anion": "CC(=O)N[CH-]C(=O)C=CC[N+](=O)[O-]", "electron_affinity_kj_per_mol": 236}
{"radical": "CC(=O)NCC(=O)C=CC[O]", "anion": "CC(=O)NCC(=O)C=CC[O-]", "electron_affinity_kj_per_mol": 249}
{"radical": "CC(=O)NCC(=O)C=CC[S]", "anion": "CC(=O)NCC(=O)C=CC[S-]", "electron_affinity_kj_per_mol": 267}
{"radical": "CC(=O)[N]CC(=O)C=CCS", "anion": "CC(=O)[N-]CC(=O)C=CCS", "electron_affinity_kj_per_mol": 317}
{"radical": "CC(=O)[N]CC(=O)C=CCO", "anion": "CC(=O)[N-]CC(=O)C=CCO", "electron_affinity_kj_per_mol": 317}
{"radical": "CC(=O)[N]CC(=O)C=CC[N+](=O)[O-]", "anion": "CC(=O)[N-]CC(=O)C=CC[N+](=O)[O-]", "electron_affinity_kj_per_mol": 331}